Calculated bond strengths (gas phase, 298.15 K, machine-learned potential, ±2 kJ/mol)

CCCC(F)C1CO1:

bond	radicals formed	bond dissociation enthalpy (kJ/mol)
C-C	[CH3] (methyl radical) + [CH2]CC(F)C1CO1	376.5
C-C	[CH2]C (ethyl radical) + [CH2]C(F)C1CO1	378.1
C-C	[CH2]CC + F[CH]C1CO1	378.7
C-C	CCC[CH]F + [CH]1CO1	405.0
C-H	CCC[C](F)C1CO1 + [H] (hydrogen atom)	408.6
C-H	C[CH]CC(F)C1CO1 + [H] (hydrogen atom)	414.3
C-H	CC[CH]C(F)C1CO1 + [H] (hydrogen atom)	420.5
C-H	[CH2]CCC(F)C1CO1 + [H] (hydrogen atom)	424.2
C-H	CCCC(F)[C]1CO1 + [H] (hydrogen atom)	431.6
C-H	CCCC(F)C1[CH]O1 + [H] (hydrogen atom)	434.7
C-F	CCC[CH]C1CO1 + [F] (fluorine atom)	467.9

CN(C)C(F)CC(=O)O:

bond	radicals formed	bond dissociation enthalpy (kJ/mol)
C-N	[CH3] (methyl radical) + C[N]C(F)CC(=O)O	342.0
C-C	CN(C)[CH]F + [CH2]C(=O)O	356.4
C-N	C[N]C + O=C(O)C[CH]F	367.2
C-C	[CH2]C(F)N(C)C + O=[C]O	388.3
C-H	[CH2]N(C)C(F)CC(=O)O + [H] (hydrogen atom)	395.8
C-H	CN(C)C(F)[CH]C(=O)O + [H] (hydrogen atom)	405.8
C-H	CN(C)[C](F)CC(=O)O + [H] (hydrogen atom)	409.0
C-O	CN(C)C(F)C[C]=O + [OH] (hydroxyl radical)	460.2
O-H	CN(C)C(F)CC([O])=O + [H] (hydrogen atom)	461.1
C-F	CN(C)[CH]CC(=O)O + [F] (fluorine atom)	468.7

COC(=O)CC(F)OC:

bond	radicals formed	bond dissociation enthalpy (kJ/mol)
C-O	COC(=O)CC([O])F + [CH3] (methyl radical)	354.0
C-C	[CH2]C(=O)OC + CO[CH]F	370.3
C-O	[CH3] (methyl radical) + COC(F)CC([O])=O	371.8
C-C	CO[C]=O + [CH2]C(F)OC	397.6
C-O	COC(=O)C[CH]F + C[O] (methoxy radical)	402.2
C-H	COC(=O)[CH]C(F)OC + [H] (hydrogen atom)	410.9
C-H	[CH2]OC(F)CC(=O)OC + [H] (hydrogen atom)	413.1
C-H	[CH2]OC(=O)CC(F)OC + [H] (hydrogen atom)	417.2
C-H	CO[C](F)CC(=O)OC + [H] (hydrogen atom)	420.2
C-O	C[O] (methoxy radical) + COC(F)C[C]=O	423.5
C-F	CO[CH]CC(=O)OC + [F] (fluorine atom)	494.0